## Computed electron affinities of radicals (isolated molecules, 298.15 K, ±0.02 eV)

radical: anion; electron affinity (eV)
- CN(C)C1CN([S])CCO1: CN(C)C1CN([S-])CCO1; 1.497
- CN(C)C1C[N]CCO1: CN(C)C1C[N-]CCO1; 0.963
- CN(C)N1CCOC(C([O])=O)C1: CN(C)N1CCOC(C(=O)[O-])C1; 3.572